**Vibrations (computed, gas phase, harmonic)**

O=C(O)CCC(=O)C(=O)Cc1ccncc1, C11H11NO4:

Harmonic vibrations (cm^-1): 15, 22, 37, 46, 63, 82, 113, 168, 201, 239, 264, 295, 356, 380, 386, 469, 494, 512, 536, 548, 594, 628, 650, 678, 701, 750, 768, 816, 822, 860, 888, 934, 961, 982, 988, 1005, 1008, 1010, 1076, 1094, 1109, 1155, 1164, 1210, 1226, 1244, 1253, 1267, 1291, 1304, 1323, 1371, 1407, 1437, 1444, 1446, 1462, 1474, 1530, 1611, 1643, 1763, 1767, 1815, 3063, 3072, 3080, 3104, 3123, 3147, 3173, 3179, 3194, 3206, 3772
Zero-point energy: 545.9 kJ/mol
Entropy at 298.15 K (vibrations below 60 cm^-1 counted as 60): 519.9 J/(mol K)
Rotational constants (GHz): 0.788, 0.373, 0.285

c1ccc(CCc2ncnc3cnccc23)cc1, C15H13N3:

Harmonic vibrations (cm^-1): 26, 36, 60, 89, 105, 165, 178, 250, 286, 350, 361, 411, 432, 457, 476, 500, 509, 516, 559, 590, 628, 631, 702, 713, 736, 765, 781, 822, 833, 835, 861, 875, 919, 948, 952, 967, 982, 988, 992, 1006, 1010, 1019, 1050, 1057, 1068, 1100, 1152, 1158, 1174, 1198, 1209, 1224, 1237, 1280, 1293, 1316, 1328, 1344, 1365, 1366, 1384, 1419, 1429, 1471, 1488, 1489, 1497, 1517, 1533, 1595, 1614, 1632, 1652, 1654, 3050, 3064, 3102, 3120, 3162, 3168, 3178, 3186, 3190, 3191, 3195, 3208, 3218
Zero-point energy: 655.8 kJ/mol
Entropy at 298.15 K (vibrations below 60 cm^-1 counted as 60): 488.7 J/(mol K)
Rotational constants (GHz): 0.653, 0.408, 0.309